Reaction energies (calculated, gas phase, 298.15 K, from a machine-learned potential, ±0.7 kcal/mol):

reaction,reaction enthalpy (kcal/mol)
COC(=O)c1nc(CN)c[nH]1 + ClCl -> NCc1c[nH]c(C(=O)OCCl)n1 + Cl,-27.7
COC(=O)c1nc(CN)c[nH]1 + O -> CO + NCc1c[nH]c(C(=O)O)n1,3.0